## Computed bond strengths of CN(C)C(N)C(=O)NCC#N (gas phase, 298.15 K, ±2 kJ/mol)

bond  radicals formed                bond dissociation enthalpy (kJ/mol)
N-H   CN(C)C(N)C(=O)[N]CC#N + [H]    467
C-C   [CH2]NC(=O)C(N)N(C)C + [C]#N   461
N-H   CN(C)C([NH])C(=O)NCC#N + [H]   423
C-N   CN(C)C(N)[C]=O + N#CC[NH]      421
C-H   [CH2]N(C)C(N)C(=O)NCC#N + [H]  399
C-N   CN(C)C(N)C([NH])=O + [CH2]C#N  371
C-C   CN(C)[CH]N + N#CCN[C]=O        357
C-H   CN(C)C(N)C(=O)N[CH]C#N + [H]   354
C-H   CN(C)[C](N)C(=O)NCC#N + [H]    348
C-N   [CH3] + C[N]C(N)C(=O)NCC#N     337
C-N   CN(C)[CH]C(=O)NCC#N + [NH2]    330
C-N   C[N]C + N#CCNC(=O)[CH]N        296